Bonds broken and formed (calculated, isolated molecules, 298.15 K, bond dissociation enthalpies in kJ/mol, ±2 kJ/mol):

C#Cc1cc(Cl)no1 + N → Nc1cc(Cl)no1 + C#C; broken C-C in C#Cc1cc(Cl)no1 602.3, N-H in N 448.6; formed C-N in Nc1cc(Cl)no1 474.3, C-H in C#C 557.2; ΔH 1050.9 - 1031.5 = 19.4 kJ/mol

C#Cc1cc(F)no1 + F → C#CF + Fc1ccon1; broken C-C in C#Cc1cc(F)no1 603.0, F-H in F 570.3; formed C-F in C#CF 542.4, C-H in Fc1ccon1 497.6; ΔH 1173.3 - 1040.0 = 133.3 kJ/mol

C#Cc1cc(N(C)C)no1 + CCl → CN(C)C + C#Cc1cc(Cl)no1; broken N-C in C#Cc1cc(N(C)C)no1 430.7, C-Cl in CCl 349.7; formed N-C in CN(C)C 329.9, C-Cl in C#Cc1cc(Cl)no1 409.1; ΔH 780.4 - 739.0 = 41.4 kJ/mol